**Conformers, computed (isolated molecules, atoms numbered as in the SMILES, hydrogens last, ±0.4 kJ/mol)**

CN(C)[C@@H]1CCCN[C@H]([N+](=O)[O-])[C@H](B(O)O)C1:

{"conformer": "1", "shape": "C1-N2-C4-C5 -69°; N8-C9-N10-O11 -161°; C9-C13-B14-O15 -18°; C13-B14-O15-H34 179°; C13-B14-O16-H35 -4°", "relative_energy_kj_per_mol": 0.00}
{"conformer": "2", "shape": "C1-N2-C4-C5 -169°; N8-C9-N10-O11 89°; C9-C13-B14-O15 -59°; C13-B14-O15-H34 -179°; C13-B14-O16-H35 -14°; hydrogen bond N8-H···O15 2.20 Å", "relative_energy_kj_per_mol": 1.63}
{"conformer": "3", "shape": "C1-N2-C4-C5 70°; N8-C9-N10-O11 15°; C9-C13-B14-O15 170°; C13-B14-O15-H34 178°; C13-B14-O16-H35 179°", "relative_energy_kj_per_mol": 9.94}
{"conformer": "4", "shape": "C1-N2-C4-C5 -69°; N8-C9-N10-O11 18°; C9-C13-B14-O15 166°; C13-B14-O15-H34 178°; C13-B14-O16-H35 178°", "relative_energy_kj_per_mol": 11.33}

CN(C)[C@@H]1CCCNC1:

{"conformer": "1", "shape": "C1-N2-C4-C5 179°; N2 on C4 equatorial", "relative_energy_kj_per_mol": 0.00}
{"conformer": "2", "shape": "C1-N2-C4-C5 -72°; N2 on C4 equatorial", "relative_energy_kj_per_mol": 3.32}
{"conformer": "3", "shape": "C1-N2-C4-C5 -155°; N2 on C4 axial", "relative_energy_kj_per_mol": 19.97}
{"conformer": "4", "shape": "C1-N2-C4-C5 -78°", "relative_energy_kj_per_mol": 25.54}
{"conformer": "5", "shape": "C1-N2-C4-C5 -59°", "relative_energy_kj_per_mol": 26.46}

CN(C)[C@@H]1CCCN[C@H]1/N=N/c1nnon1:

{"conformer": "1", "shape": "C1-N2-C4-C5 77°; N8-C9-N10-N11 26°; N10-N11-C12-N13 -3°; N2 on C4 equatorial; N10 on C9 equatorial", "relative_energy_kj_per_mol": 0.00}
{"conformer": "2", "shape": "C1-N2-C4-C5 52°; N8-C9-N10-N11 -130°; N10-N11-C12-N13 5°; N2 on C4 equatorial; N10 on C9 equatorial", "relative_energy_kj_per_mol": 0.49}
{"conformer": "3", "shape": "C1-N2-C4-C5 -78°; N8-C9-N10-N11 -128°; N10-N11-C12-N13 2°; N2 on C4 axial; N10 on C9 axial", "relative_energy_kj_per_mol": 3.12}
{"conformer": "4", "shape": "C1-N2-C4-C5 -153°; N8-C9-N10-N11 -118°; N10-N11-C12-N13 4°; N2 on C4 equatorial; N10 on C9 equatorial", "relative_energy_kj_per_mol": 5.27}
{"conformer": "5", "shape": "C1-N2-C4-C5 -79°; N8-C9-N10-N11 -128°; N10-N11-C12-N13 7°", "relative_energy_kj_per_mol": 9.39}

CN(C)[C@@H]1CCCNCC[C@@H]1Br:

{"conformer": "1", "shape": "C1-N2-C4-C5 77°", "relative_energy_kj_per_mol": 0.00}
{"conformer": "2", "shape": "C1-N2-C4-C5 -72°", "relative_energy_kj_per_mol": 6.04}
{"conformer": "3", "shape": "C1-N2-C4-C5 -52°", "relative_energy_kj_per_mol": 6.97}
{"conformer": "4", "shape": "C1-N2-C4-C5 -62°", "relative_energy_kj_per_mol": 8.79}
{"conformer": "5", "shape": "C1-N2-C4-C5 -68°", "relative_energy_kj_per_mol": 10.26}

CN(C)[C@@H]1CCCNc2ncc3nn[nH]c3c2C1:

{"conformer": "1", "shape": "C1-N2-C4-C5 -56°", "relative_energy_kj_per_mol": 0.00}
{"conformer": "2", "shape": "C1-N2-C4-C5 -169°", "relative_energy_kj_per_mol": 8.44}
{"conformer": "3", "shape": "C1-N2-C4-C5 55°", "relative_energy_kj_per_mol": 9.38}
{"conformer": "4", "shape": "C1-N2-C4-C5 -157°", "relative_energy_kj_per_mol": 12.90}
{"conformer": "5", "shape": "C1-N2-C4-C5 60°", "relative_energy_kj_per_mol": 13.87}

CN(C)[C@@H]1CCCS1:

{"conformer": "1", "shape": "C1-N2-C4-C5 57°", "relative_energy_kj_per_mol": 0.00}
{"conformer": "2", "shape": "C1-N2-C4-C5 63°", "relative_energy_kj_per_mol": 1.09}
{"conformer": "3", "shape": "C1-N2-C4-C5 178°", "relative_energy_kj_per_mol": 10.07}
{"conformer": "4", "shape": "C1-N2-C4-C5 52°", "relative_energy_kj_per_mol": 10.40}
{"conformer": "5", "shape": "C1-N2-C4-C5 52°", "relative_energy_kj_per_mol": 11.77}